Electron affinities of radicals, computed (gas phase, 298.15 K, ±3 kJ/mol)

radical: anion | electron affinity (kJ/mol)
COC(=O)[CH]C=C=COc1ccccc1: COC(=O)[CH-]C=C=COc1ccccc1 | 206